Calculated positions (bohr) and forces (hartree/bohr, ±0.00018), one bond to hydrogen stretched or pressed. Atoms in the order of the SMILES, hydrogens last

molecule                           bond     relaxed length (bohr)  length (bohr)  force on H, away from its neighbour (hartree/bohr)  energy above the relaxed shape (hartree)
CC(=O)C[C@H]1C=CCC[C@@H]1CC(=O)O   C10–H27  2.069                  2.277          -0.0494                                             0.0057
COCc1ccc(C(=O)OC)cc1               C1–H16   2.067                  1.821          0.1200                                              0.0130
C=C[C@H](C)OC(=O)CC(C)C            C4–H16   2.055                  2.467          -0.0776                                             0.0196
CO[C@H]1CCC=C[C@@H]1Br             C5–H16   2.064                  1.899          0.0713                                              0.0054
Fc1ccc(/C=C/C=C\C=C\OC(F)(F)F)cc1  C10–H25  2.044                  2.658          -0.0937                                             0.0387
CC(=O)C/C=C/C(=O)C[SiH3]           C5–H16   2.044                  2.250          -0.0547                                             0.0062

**CC(=O)C[C@H]1C=CCC[C@@H]1CC(=O)O**

C1: at (2.162, 0.402, 6.443); force (0.0001, 0.0008, -0.0004)
C2: at (1.699, -0.940, 3.981); force (0.0002, -0.0004, -0.0001)
O3: at (3.288, -2.286, 3.018); force (-0.0003, 0.0003, 0.0001)
C4: at (-0.880, -0.545, 2.815); force (0.0000, 0.0003, 0.0007)
C5: at (-1.183, -1.454, 0.089); force (-0.0012, 0.0023, 0.0000)
C6: at (-3.936, -2.045, -0.363); force (-0.0003, -0.0001, -0.0002)
C7: at (-5.231, -1.432, -2.436); force (0.0009, 0.0003, -0.0001)
C8: at (-4.033, -0.153, -4.660); force (-0.0001, -0.0005, -0.0002)
C9: at (-1.168, -0.323, -4.512); force (-0.0011, 0.0025, 0.0010)
C10: at (-0.183, 0.422, -1.897); force (-0.0159, 0.0388, 0.0090)
C11: at (2.696, 0.593, -1.991); force (-0.0011, 0.0023, 0.0001)
C12: at (3.871, 2.381, -0.129); force (0.0005, -0.0001, -0.0001)
O13: at (2.767, 3.764, 1.309); force (0.0003, 0.0002, 0.0004)
O14: at (6.409, 2.328, -0.274); force (-0.0003, 0.0003, 0.0004)
H15: at (0.598, 0.090, 7.745); force (-0.0003, -0.0001, 0.0002)
H16: at (3.922, -0.241, 7.278); force (0.0001, -0.0001, 0.0001)
H17: at (2.263, 2.427, 6.067); force (0.0000, -0.0005, 0.0000)
H18: at (-1.394, 1.446, 2.999); force (0.0001, -0.0005, -0.0003)
H19: at (-2.189, -1.585, 4.039); force (0.0002, 0.0000, -0.0001)
H20: at (-0.100, -3.211, -0.087); force (0.0004, 0.0001, -0.0002)
H21: at (-4.907, -3.024, 1.153); force (0.0001, -0.0001, 0.0001)
H22: at (-7.221, -1.891, -2.545); force (-0.0004, -0.0001, 0.0000)
H23: at (-4.710, -1.017, -6.407); force (0.0001, 0.0000, 0.0002)
H24: at (-4.622, 1.828, -4.733); force (0.0001, 0.0001, 0.0001)
H25: at (-0.570, -2.258, -4.925); force (0.0003, -0.0005, 0.0003)
H26: at (-0.317, 0.893, -5.944); force (0.0002, 0.0000, -0.0001)
H27: at (-1.006, 2.484, -1.391); force (0.0178, -0.0447, -0.0111)
H28: at (3.576, -1.249, -1.717); force (-0.0002, -0.0005, 0.0002)
H29: at (3.301, 1.256, -3.852); force (-0.0001, 0.0000, 0.0002)
H30: at (7.018, 3.523, 0.964); force (0.0000, -0.0003, -0.0004)

**COCc1ccc(C(=O)OC)cc1**

C1: at (0.999, 1.215, 7.185); force (0.0700, 0.0638, -0.0625)
O2: at (3.043, -0.287, 6.357); force (0.0037, -0.0012, -0.0018)
C3: at (2.228, -2.391, 4.933); force (0.0004, 0.0002, 0.0010)
C4: at (1.126, -1.667, 2.407); force (-0.0003, 0.0002, -0.0006)
C5: at (2.426, 0.017, 0.849); force (0.0002, 0.0003, -0.0007)
C6: at (1.449, 0.700, -1.485); force (-0.0002, -0.0005, 0.0006)
C7: at (-0.856, -0.304, -2.288); force (-0.0001, 0.0003, -0.0004)
C8: at (-2.004, 0.378, -4.758); force (0.0007, 0.0003, 0.0004)
O9: at (-4.004, -0.415, -5.511); force (-0.0005, -0.0003, -0.0002)
O10: at (-0.567, 1.998, -6.080); force (-0.0003, 0.0001, -0.0004)
C11: at (-1.619, 2.721, -8.466); force (0.0004, 0.0002, 0.0006)
C12: at (-2.164, -1.984, -0.745); force (0.0006, 0.0000, 0.0007)
C13: at (-1.174, -2.652, 1.594); force (-0.0001, 0.0001, -0.0005)
H14: at (1.788, 2.726, 8.328); force (0.0009, 0.0011, -0.0016)
H15: at (-0.039, 2.030, 5.599); force (0.0012, 0.0018, -0.0013)
H16: at (-0.153, 0.236, 8.200); force (-0.0753, -0.0653, 0.0669)
H17: at (0.842, -3.493, 6.009); force (-0.0003, -0.0004, -0.0004)
H18: at (3.904, -3.558, 4.663); force (-0.0004, 0.0000, 0.0001)
H19: at (4.201, 0.802, 1.491); force (-0.0001, -0.0001, 0.0002)
H20: at (2.455, 2.003, -2.690); force (0.0000, 0.0001, 0.0000)
H21: at (-0.267, 4.020, -9.289); force (0.0000, 0.0000, -0.0001)
H22: at (-1.870, 1.074, -9.664); force (0.0000, -0.0003, -0.0002)
H23: at (-3.436, 3.637, -8.193); force (-0.0001, 0.0000, 0.0000)
H24: at (-3.950, -2.730, -1.391); force (-0.0002, -0.0001, -0.0002)
H25: at (-2.202, -3.942, 2.802); force (-0.0001, -0.0001, 0.0001)

**C=C[C@H](C)OC(=O)CC(C)C**

C1: at (3.276, 5.054, -2.162); force (0.0004, -0.0006, 0.0007)
C2: at (3.517, 2.610, -2.707); force (0.0008, 0.0000, -0.0008)
C3: at (4.387, 0.675, -0.840); force (0.0010, -0.0040, 0.0039)
C4: at (6.547, -0.915, -1.830); force (0.0168, -0.0445, 0.0456)
O5: at (2.328, -1.070, -0.363); force (-0.0003, 0.0008, -0.0003)
C6: at (0.642, -0.345, 1.401); force (-0.0003, -0.0010, -0.0007)
O7: at (0.830, 1.563, 2.628); force (0.0002, 0.0009, 0.0005)
C8: at (-1.476, -2.230, 1.658); force (0.0004, -0.0004, -0.0001)
C9: at (-4.039, -0.945, 1.965); force (-0.0002, -0.0006, -0.0003)
C10: at (-6.070, -2.915, 2.493); force (0.0004, 0.0000, 0.0000)
C11: at (-4.690, 0.601, -0.374); force (-0.0005, -0.0001, 0.0000)
H12: at (3.672, 5.756, -0.284); force (0.0000, -0.0001, -0.0002)
H13: at (2.661, 6.398, -3.569); force (-0.0003, 0.0004, -0.0003)
H14: at (3.073, 1.910, -4.581); force (-0.0001, -0.0001, -0.0003)
H15: at (4.880, 1.588, 0.936); force (-0.0002, 0.0002, -0.0003)
H16: at (7.186, -2.630, -0.176); force (-0.0199, 0.0538, -0.0523)
H17: at (8.174, 0.287, -2.209); force (0.0012, -0.0024, 0.0025)
H18: at (6.003, -1.853, -3.577); force (0.0006, -0.0034, 0.0019)
H19: at (-1.470, -3.486, 0.024); force (-0.0002, 0.0002, 0.0003)
H20: at (-1.059, -3.378, 3.324); force (0.0000, 0.0001, -0.0001)
H21: at (-3.901, 0.331, 3.578); force (0.0000, 0.0003, 0.0003)
H22: at (-7.907, -2.021, 2.756); force (-0.0001, 0.0000, -0.0001)
H23: at (-5.639, -4.002, 4.190); force (-0.0001, 0.0001, -0.0002)
H24: at (-6.229, -4.234, 0.914); force (0.0000, 0.0002, 0.0003)
H25: at (-3.265, 2.040, -0.745); force (0.0001, 0.0003, -0.0001)
H26: at (-4.823, -0.622, -2.032); force (0.0001, 0.0000, 0.0001)
H27: at (-6.504, 1.549, -0.143); force (0.0002, -0.0001, 0.0000)

**CO[C@H]1CCC=C[C@@H]1Br**

C1: at (-1.422, 1.304, -4.567); force (0.0003, 0.0001, 0.0003)
O2: at (-1.115, -0.335, -2.485); force (0.0001, -0.0002, 0.0001)
C3: at (-1.226, 0.923, -0.121); force (-0.0003, 0.0002, -0.0001)
C4: at (-1.970, -1.015, 1.853); force (0.0007, 0.0010, 0.0015)
C5: at (-0.052, -3.162, 1.942); force (0.0058, 0.0383, 0.0545)
C6: at (2.599, -2.180, 2.059); force (0.0008, 0.0017, 0.0008)
C7: at (3.234, 0.179, 1.429); force (-0.0001, -0.0001, 0.0000)
C8: at (1.365, 2.053, 0.477); force (0.0003, -0.0004, 0.0007)
Br9: at (0.959, 4.770, 3.005); force (-0.0001, 0.0001, -0.0001)
H10: at (0.067, 2.733, -4.665); force (0.0000, -0.0001, 0.0000)
H11: at (-1.335, 0.145, -6.257); force (0.0000, -0.0001, -0.0003)
H12: at (-3.251, 2.261, -4.487); force (-0.0002, 0.0001, 0.0001)
H13: at (-2.623, 2.445, -0.211); force (-0.0001, -0.0001, 0.0001)
H14: at (-2.050, -0.071, 3.685); force (-0.0003, 0.0001, -0.0004)
H15: at (-3.849, -1.730, 1.417); force (-0.0003, -0.0002, -0.0001)
H16: at (-0.238, -4.260, 0.404); force (-0.0072, -0.0411, -0.0578)
H17: at (-0.419, -4.367, 3.573); force (0.0002, 0.0010, 0.0012)
H18: at (4.069, -3.467, 2.663); force (0.0004, -0.0003, 0.0001)
H19: at (5.174, 0.807, 1.571); force (-0.0001, -0.0002, -0.0002)
H20: at (2.099, 3.061, -1.153); force (0.0001, 0.0003, -0.0003)

**Fc1ccc(/C=C/C=C\C=C\OC(F)(F)F)cc1**

F1: at (-8.754, -3.820, -7.522); force (0.0000, -0.0001, 0.0000)
C2: at (-6.731, -3.760, -5.995); force (0.0000, 0.0003, -0.0001)
C3: at (-5.107, -5.803, -5.959); force (-0.0003, -0.0008, -0.0005)
C4: at (-3.023, -5.714, -4.365); force (0.0000, 0.0003, 0.0002)
C5: at (-2.545, -3.615, -2.833); force (-0.0005, 0.0006, 0.0001)
C6: at (-0.305, -3.617, -1.218); force (0.0010, -0.0011, 0.0004)
C7: at (0.646, -1.632, 0.059); force (-0.0008, -0.0001, -0.0006)
C8: at (2.880, -1.828, 1.613); force (0.0000, -0.0003, -0.0001)
C9: at (3.984, 0.074, 2.911); force (-0.0060, 0.0007, -0.0042)
C10: at (3.132, 2.671, 2.977); force (-0.0642, 0.0198, -0.0408)
C11: at (4.362, 4.423, 4.305); force (-0.0067, 0.0049, -0.0039)
O12: at (3.505, 6.895, 4.277); force (0.0005, 0.0007, 0.0005)
C13: at (4.712, 8.497, 5.844); force (-0.0005, -0.0001, 0.0001)
F14: at (3.686, 10.748, 5.582); force (0.0001, -0.0003, -0.0001)
F15: at (4.519, 7.793, 8.256); force (0.0002, 0.0000, 0.0001)
F16: at (7.174, 8.664, 5.325); force (0.0003, 0.0000, 0.0000)
C17: at (-4.255, -1.594, -2.916); force (0.0002, -0.0002, -0.0004)
C18: at (-6.345, -1.651, -4.494); force (-0.0002, 0.0006, 0.0004)
H19: at (-5.477, -7.417, -7.153); force (0.0001, 0.0004, 0.0003)
H20: at (-1.733, -7.298, -4.316); force (0.0002, -0.0002, 0.0000)
H21: at (0.683, -5.412, -1.082); force (-0.0003, 0.0005, -0.0001)
H22: at (-0.272, 0.191, -0.085); force (0.0003, -0.0011, 0.0000)
H23: at (3.735, -3.684, 1.732); force (0.0001, 0.0000, 0.0000)
H24: at (5.662, -0.357, 4.003); force (0.0001, 0.0012, 0.0004)
H25: at (0.972, 3.412, 1.617); force (0.0765, -0.0238, 0.0487)
H26: at (6.044, 4.069, 5.408); force (-0.0003, -0.0013, -0.0004)
H27: at (-3.968, 0.038, -1.722); force (0.0000, 0.0000, 0.0000)
H28: at (-7.675, -0.103, -4.565); force (0.0004, -0.0005, 0.0000)

**CC(=O)C/C=C/C(=O)C[SiH3]**

C1: at (7.644, -0.541, 0.009); force (0.0000, 0.0006, 0.0008)
C2: at (4.959, 0.156, -0.615); force (-0.0001, 0.0008, -0.0007)
O3: at (4.410, 1.356, -2.483); force (0.0006, -0.0004, 0.0005)
C4: at (2.961, -0.705, 1.263); force (-0.0002, 0.0024, -0.0006)
C5: at (0.341, -0.386, 0.277); force (-0.0108, 0.0440, -0.0190)
C6: at (-1.399, -2.216, 0.298); force (-0.0005, 0.0031, -0.0011)
C7: at (-4.014, -1.949, -0.661); force (0.0001, 0.0005, -0.0003)
O8: at (-5.478, -3.712, -0.444); force (-0.0003, -0.0004, 0.0001)
C9: at (-4.847, 0.507, -1.828); force (-0.0001, -0.0004, 0.0005)
Si10: at (-6.068, 2.797, 0.606); force (0.0003, -0.0001, -0.0001)
H11: at (8.098, 0.008, 1.944); force (-0.0002, -0.0002, -0.0006)
H12: at (8.925, 0.373, -1.306); force (0.0001, -0.0001, 0.0000)
H13: at (7.867, -2.585, -0.113); force (0.0000, -0.0004, -0.0001)
H14: at (3.331, -2.653, 1.826); force (-0.0005, -0.0003, -0.0003)
H15: at (3.232, 0.450, 2.961); force (0.0000, -0.0002, -0.0001)
H16: at (-0.137, 1.634, -0.590); force (0.0121, -0.0489, 0.0213)
H17: at (-0.977, -4.067, 1.069); force (0.0003, 0.0001, 0.0001)
H18: at (-3.330, 1.405, -2.892); force (-0.0003, 0.0000, -0.0002)
H19: at (-6.400, 0.084, -3.112); force (-0.0001, 0.0000, 0.0000)
H20: at (-8.129, 1.615, 2.055); force (-0.0001, 0.0000, 0.0001)
H21: at (-4.018, 3.531, 2.351); force (-0.0002, 0.0000, -0.0001)
H22: at (-7.014, 5.076, -0.690); force (-0.0001, 0.0001, 0.0000)